## Geometry and vibrations, calculated (isolated molecules, Å, at the energy minimum)

### CCOc1c[nH]c(O[C@H](N)CO)n1, C7H13N3O3

26
C7H13N3O3
C 1.2897 -0.6475 3.0208
H 1.1068 -2.7869 2.9622
H 0.0901 -0.7764 -3.0030
C -0.0679 0.2839 -1.0360
N 0.5898 -1.7885 -1.1473
H -1.2355 -2.7114 2.3611
O 0.4962 0.5022 2.8992
H -1.4383 1.1803 -3.0133
H -1.4164 3.5987 -3.6521
O -0.5034 1.5413 -1.2150
H 0.8700 -2.6998 -1.4554
C 0.1715 -0.7131 -1.9362
H 2.2575 -0.5349 2.5237
H -1.1828 -1.0462 2.5105
C 0.6328 -1.9258 2.4974
N 0.1947 -0.1237 0.2500
C -1.2538 3.2946 -2.6193
H 0.2198 1.7968 -3.1245
C 0.5896 -1.3712 0.1326
H 0.3450 0.6249 1.9454
O 0.9939 -2.2065 1.0806
H -0.5456 3.9812 -2.1613
N -0.7486 -1.9233 2.7557
H -2.1980 3.3615 -2.0836
H 1.4665 -0.7949 4.0850
C -0.7235 1.8846 -2.5773

Harmonic vibrations (cm^-1): 45, 50, 80, 92, 103, 173, 205, 231, 258, 287, 308, 321, 351, 391, 429, 456, 487, 529, 617, 664, 685, 713, 729, 735, 776, 784, 825, 833, 916, 928, 1023, 1039, 1062, 1089, 1101, 1123, 1155, 1184, 1192, 1250, 1266, 1278, 1308, 1326, 1381, 1405, 1406, 1418, 1430, 1447, 1493, 1496, 1504, 1511, 1528, 1535, 1612, 1643, 1648, 3008, 3026, 3048, 3054, 3100, 3111, 3135, 3143, 3304, 3548, 3565, 3654, 3692
Zero-point energy: 570 kJ/mol
Entropy at 298.15 K (vibrations below 60 cm^-1 counted as 60): 477.8 J/(mol K)
Rotational constants (GHz): 1.500, 0.436, 0.366

### CCOc1c[nH]nc1OC, C6H10N2O2

20
C6H10N2O2
C -0.7695 -2.1060 -0.3473
H -1.2153 -2.2388 0.6438
C 2.2841 2.7031 0.1720
C -0.3356 0.1313 0.0989
O 1.7318 1.4068 -0.0255
H 1.7981 3.4307 -0.4762
C -0.0541 -3.3549 -0.7939
H -2.3118 2.4057 1.0531
N -0.3248 2.3360 0.6323
C 0.4183 1.3214 0.2286
N -1.5605 1.8099 0.7706
H -1.5680 -1.8362 -1.0461
C -1.6156 0.4885 0.4572
H -2.5289 -0.0744 0.5136
H -0.7536 -4.1879 -0.8435
O 0.1817 -1.0540 -0.2951
H 0.3853 -3.2088 -1.7781
H 3.3359 2.6160 -0.0774
H 2.1629 3.0186 1.2072
H 0.7396 -3.6070 -0.0941

Harmonic vibrations (cm^-1): 64, 91, 104, 118, 185, 221, 240, 246, 288, 341, 356, 410, 595, 631, 670, 712, 761, 796, 834, 926, 940, 1062, 1072, 1107, 1151, 1187, 1191, 1202, 1223, 1272, 1307, 1334, 1403, 1428, 1444, 1466, 1493, 1495, 1499, 1510, 1513, 1532, 1595, 1651, 2999, 3038, 3045, 3054, 3118, 3134, 3141, 3166, 3278, 3720
Zero-point energy: 433 kJ/mol
Entropy at 298.15 K (vibrations below 60 cm^-1 counted as 60): 421.5 J/(mol K)
Rotational constants (GHz): 2.355, 0.860, 0.637

### CCOc1c[nH]nn1, C4H7N3O

15
C4H7N3O
O 0.5055 0.3192 0.3080
C 0.1380 -0.8891 -0.1366
C -0.4493 1.3646 0.0775
H -0.6273 1.4543 -0.9941
C 0.8670 -2.0513 -0.0368
H 1.8273 -2.2836 0.3795
C 0.1349 2.6250 0.6600
N 0.0577 -2.9598 -0.6298
H -1.3932 1.0957 0.5514
H 0.3051 2.5090 1.7282
H 0.2138 -3.9418 -0.7687
H -0.5508 3.4564 0.5061
N -1.0781 -2.4194 -1.0640
H 1.0826 2.8638 0.1818
N -1.0332 -1.1428 -0.7625

Harmonic vibrations (cm^-1): 69, 81, 170, 252, 339, 357, 470, 583, 680, 714, 740, 755, 819, 924, 981, 1038, 1066, 1098, 1135, 1143, 1188, 1263, 1307, 1350, 1359, 1401, 1434, 1494, 1508, 1516, 1531, 1627, 3052, 3054, 3097, 3134, 3139, 3306, 3672
Zero-point energy: 316 kJ/mol
Entropy at 298.15 K (vibrations below 60 cm^-1 counted as 60): 359.5 J/(mol K)
Rotational constants (GHz): 7.601, 1.183, 1.037

### CCOc1cc(Br)ccn1, C7H8BrNO

18
C7H8BrNO
C -0.6266 -1.6642 -0.0195
H -1.6949 -1.7909 0.0554
C 1.6191 -2.5087 -0.2108
H 0.1975 2.1226 -0.8169
O -0.9275 0.6417 0.0819
H 2.3141 -3.3292 -0.2878
H 3.1055 -0.9727 -0.2648
C 0.2430 -2.7234 -0.1182
C -0.3702 1.9628 0.0989
C 2.0495 -1.1974 -0.1975
C -1.5279 2.9195 0.2231
Br -0.4260 -4.4843 -0.1261
H -1.1576 3.9428 0.2546
N 1.2335 -0.1347 -0.1024
H -2.2025 2.8212 -0.6248
C -0.0615 -0.3782 -0.0170
H 0.3208 2.0471 0.9367
H -2.0884 2.7259 1.1354

Harmonic vibrations (cm^-1): 62, 91, 121, 179, 221, 232, 262, 297, 360, 452, 462, 611, 656, 702, 748, 818, 823, 859, 876, 965, 982, 999, 1084, 1102, 1124, 1148, 1187, 1251, 1303, 1308, 1346, 1385, 1421, 1453, 1495, 1502, 1507, 1529, 1604, 1631, 3052, 3061, 3104, 3133, 3140, 3184, 3229, 3231
Zero-point energy: 367 kJ/mol
Entropy at 298.15 K (vibrations below 60 cm^-1 counted as 60): 413.9 J/(mol K)
Rotational constants (GHz): 2.584, 0.389, 0.339

### CCOc1cc(C#N)[nH]c1F, C7H7FN2O

18
C7H7FN2O
C 0.7905 0.2526 -1.7033
C 0.0570 -0.4180 0.4113
N -0.8999 -0.6832 2.4135
H 2.7272 -0.3183 -2.4239
F 0.5714 -2.3625 1.7959
H -1.1401 -1.0786 3.3040
H 1.3853 -1.1987 -3.1641
C -1.3842 0.4912 1.8879
H -0.9963 1.5168 -0.0016
H 1.1021 1.2298 -1.3248
C -0.0356 -1.2235 1.5210
H -0.2397 0.3344 -2.0605
C 1.7093 -0.2278 -2.7962
H 1.7021 0.4788 -3.6242
C -2.3134 1.2896 2.5906
C -0.8069 0.6800 0.6455
O 0.8477 -0.7012 -0.6470
N -3.0762 1.9386 3.1761

Harmonic vibrations (cm^-1): 49, 83, 102, 124, 166, 247, 258, 297, 312, 337, 395, 474, 476, 535, 620, 644, 647, 651, 804, 827, 836, 942, 1009, 1095, 1143, 1179, 1190, 1222, 1248, 1310, 1375, 1404, 1430, 1436, 1494, 1510, 1520, 1533, 1565, 1695, 2271, 3014, 3055, 3057, 3137, 3143, 3276, 3679
Zero-point energy: 352 kJ/mol
Entropy at 298.15 K (vibrations below 60 cm^-1 counted as 60): 427.2 J/(mol K)
Rotational constants (GHz): 1.926, 0.640, 0.483

### CCOc1cc(C#N)cc(/C=C\n2nnc(COC)n2)c1, C14H15N5O2

36
C14H15N5O2
H -4.6599 2.0458 -3.1118
H -3.7024 3.3805 -3.7637
C 1.7559 -0.6432 -1.8654
H 1.2787 -4.0622 2.8826
H 2.9466 -4.1589 1.1905
C 1.0648 0.7206 0.0279
C -0.9509 2.0271 -0.0989
C -2.5702 1.6126 -3.3256
C 0.3524 2.1026 1.9914
C 0.9981 -1.9754 2.8492
H -0.4430 0.3017 -2.9889
H -1.7304 1.8713 -3.9753
N 2.5035 -1.3858 -2.3463
C 0.7140 -3.3341 2.2927
C 0.1499 1.5927 0.6256
C 0.7686 1.4443 3.0764
C 2.4167 -3.3502 0.6793
H -4.0880 1.9890 -4.7838
H 2.5554 -3.4340 -0.3933
H -0.3480 -3.5522 2.3797
H 2.8310 -2.3950 1.0150
H 0.1456 3.1541 2.1453
N 1.0119 0.0569 3.1511
H 0.9561 1.9389 4.0155
N 1.8871 -0.4354 4.0245
H -1.6621 2.7164 0.3354
N 1.8945 -1.7268 3.8362
C -1.1832 1.5698 -1.3997
O -2.2956 2.0529 -1.9987
H -2.6890 0.5262 -3.3301
C -3.8343 2.3009 -3.7723
N 0.4210 -0.8679 2.4062
C 0.8295 0.2718 -1.2619
H 1.9461 0.3929 0.5579
O 1.0249 -3.4282 0.9240
C -0.2956 0.6802 -1.9906

Harmonic vibrations (cm^-1): 14, 22, 32, 58, 63, 81, 103, 108, 110, 122, 155, 173, 195, 225, 244, 248, 262, 274, 329, 340, 386, 398, 423, 464, 473, 485, 519, 566, 610, 619, 632, 655, 688, 707, 727, 765, 805, 836, 854, 873, 896, 907, 910, 949, 961, 979, 1006, 1018, 1021, 1033, 1095, 1099, 1151, 1152, 1165, 1184, 1185, 1189, 1194, 1220, 1228, 1262, 1292, 1310, 1313, 1327, 1362, 1373, 1404, 1408, 1435, 1440, 1445, 1478, 1483, 1489, 1494, 1495, 1500, 1510, 1512, 1531, 1538, 1638, 1650, 1712, 2280, 3001, 3019, 3029, 3055, 3060, 3065, 3120, 3137, 3143, 3160, 3176, 3194, 3213, 3233, 3238
Zero-point energy: 740 kJ/mol
Entropy at 298.15 K (vibrations below 60 cm^-1 counted as 60): 612.3 J/(mol K)
Rotational constants (GHz): 0.477, 0.185, 0.154